**Car cut from silver, Ag44, calculated**

Root-mean-square spreads of the atoms along three axes (Å): as cut 4.0 × 3.2 × 2.5, relaxed 2.9 × 2.4 × 2.2

Energy released: 20.1 eV, error not measured

As cut (Å):
Ag (-6.07, -0.03, 2.03); Ag (-4.04, -6.08, -2.01); Ag (-4.11, -4.08, -0.03); Ag (-4.07, -2.03, -1.99); Ag (-4.03, -1.98, 2.04); Ag (-4.05, 0.00, 0.03); Ag (-4.08, 2.02, -2.04); Ag (-4.04, 2.01, 1.99); Ag (-4.08, 4.05, 0.00); Ag (-4.06, 6.11, -2.01); Ag (-2.04, -4.03, -2.02); Ag (-2.01, -2.03, 0.00); Ag (-2.04, -2.04, 4.08); Ag (-2.01, -0.02, 2.02); Ag (-2.04, -0.00, 6.09); Ag (-2.03, 2.04, 0.02); Ag (-2.04, 2.02, 4.03); Ag (-2.04, 4.07, -2.01); Ag (-2.02, 6.08, -0.01); Ag (0.00, -2.04, 2.03); Ag (-0.01, -2.00, 6.06); Ag (0.01, -0.01, 4.07); Ag (0.01, 2.02, 1.99); Ag (0.01, 2.03, 6.09); Ag (2.05, -2.02, 4.05); Ag (2.02, -0.01, 2.01); Ag (2.01, 0.04, 6.12); Ag (2.04, 2.02, 4.05); Ag (4.06, -4.04, 0.03); Ag (4.02, -2.03, -2.00); Ag (4.07, -2.02, 2.02); Ag (4.06, 2.02, -2.04); Ag (4.07, 1.99, 2.05); Ag (4.05, 4.09, 0.00); Ag (4.07, 6.07, -2.01); Ag (6.08, -6.09, -0.04); Ag (6.11, -4.09, -2.06); Ag (6.08, -2.01, -0.01); Ag (6.11, 0.01, 2.02); Ag (6.08, 2.00, 0.01); Ag (6.11, 4.06, -2.02); Ag (6.07, 6.10, 0.01); Ag (8.12, -2.05, 2.00); Ag (8.12, 2.02, 2.03)

Relaxed (Å):
Ag -3.42 1.16 2.90
Ag -0.95 -4.40 -1.65
Ag -1.31 -3.54 0.89
Ag -1.93 -1.68 -1.21
Ag -2.51 -1.29 1.80
Ag -2.55 0.81 0.10
Ag -2.61 0.85 -2.60
Ag -2.12 3.30 1.66
Ag -2.62 3.31 -1.09
Ag -1.52 5.39 -2.53
Ag 0.85 -2.40 -1.79
Ag 0.07 -0.95 0.52
Ag -1.73 -3.14 3.64
Ag -0.77 0.98 2.24
Ag -1.83 -0.52 4.43
Ag -0.09 2.16 -0.22
Ag -1.20 2.47 4.38
Ag -0.61 2.80 -2.93
Ag -0.49 4.87 0.00
Ag 0.78 -3.60 2.78
Ag 0.33 -2.31 5.39
Ag 1.00 -0.78 3.33
Ag 0.59 3.50 2.27
Ag 0.06 0.54 6.00
Ag 2.98 -2.64 4.11
Ag 1.92 1.02 1.30
Ag 2.58 -0.38 5.63
Ag 1.65 1.81 4.14
Ag 1.25 -4.28 0.11
Ag 2.52 -0.35 -1.08
Ag 2.57 -1.86 1.36
Ag 0.01 0.19 -2.17
Ag 3.58 2.88 2.42
Ag 2.21 3.91 0.16
Ag 1.18 4.81 -2.25
Ag 3.38 -4.37 1.86
Ag 3.56 -2.98 -0.85
Ag 4.83 -0.61 0.38
Ag 3.84 0.08 3.16
Ag 4.15 1.96 -0.25
Ag 2.02 2.16 -2.08
Ag 3.88 4.16 -1.99
Ag 5.17 -2.32 2.46
Ag 5.88 1.39 1.92


**Pyramid cut from germanium, Ge35H40, heated, 1.5 ps at each temperature**

temperature (K)	bonds left from before heating	pieces	outcome
300	100%	1	holds its shape
700	100%	1	holds its shape
1100	100%	1	holds its shape
1600	100%	1	holds its shape
2200	97%	1	holds its shape


**Stick-man cut from table salt, Na14Cl14**

Root-mean-square spreads of the atoms along three axes (Å): as cut 6.5 × 2.7 × 1.1, relaxed 5.2 × 1.8 × 1.4

Energy released: 15.3 eV, ±2%


**Stick-man cut from zinc sulfide, Zn12S12**

Root-mean-square spreads of the atoms along three axes (Å): as cut 5.8 × 2.3 × 1.2, relaxed 3.2 × 1.7 × 1.5

Energy released: 23.9 eV, ±2%

As cut (Å):
Zn -5.37 0.00 -5.40
S -4.03 -1.34 -6.71
S -4.03 1.33 -4.06
Zn -2.68 0.01 -8.09
Zn -2.66 -0.00 -2.65
Zn -2.70 0.02 2.70
Zn -2.69 -0.01 8.09
S -1.34 -1.36 -4.06
S -1.35 -1.38 1.33
S -1.36 -1.31 6.71
S -1.34 1.35 -1.32
S -1.34 1.35 4.06
S -1.34 1.33 9.40
Zn -0.02 -2.67 8.07
Zn 0.00 0.01 -5.39
Zn -0.00 -0.02 -0.01
Zn 0.04 0.00 5.40
Zn -0.02 2.66 8.08
S 1.32 -1.36 -6.77
S 1.36 -1.36 4.04
S 1.35 1.34 6.75
Zn 2.67 0.01 -8.09
Zn 2.71 -0.01 2.70
S 4.05 1.34 -6.77

Relaxed (Å):
Zn (-2.89, -0.81, -2.90); S (-3.08, -2.03, -4.67); S (-4.13, 1.01, -2.06); Zn (-1.06, -2.72, -4.48); Zn (-2.38, 2.25, -1.66); Zn (-1.35, 2.22, 1.60); Zn (-1.52, -1.26, 4.47); S (-1.43, -1.20, -1.04); S (-2.78, 0.47, 1.98); S (-0.61, -2.59, 2.95); S (-0.68, 2.85, -0.51); S (-0.10, 3.08, 3.28); S (-1.90, 0.30, 5.85); Zn (1.18, -1.21, 3.12); Zn (0.25, 0.64, -1.11); Zn (-3.21, 0.07, -0.16); Zn (1.45, 1.57, 2.62); Zn (-0.24, 1.33, 4.83); S (1.01, -3.17, -4.26); S (1.25, -0.03, 0.99); S (1.94, 0.35, 4.52); Zn (1.25, -1.13, -3.61); Zn (-1.00, -0.96, 1.30); S (1.28, 0.92, -3.05)